Conformers (calculated, isolated molecules, atoms numbered as in the SMILES, hydrogens last, from a machine-learned potential, ±0.1 kcal/mol)

C=C[C@H](C[C@@H](C=C)[C@@H]1CO1)c1ccncc1

| conformer | shape | energy above the lowest (kcal/mol) |
| --- | --- | --- |
| 1 | C1-C2-C3-C4 4°; C2-C3-C4-C5 175°; C3-C4-C5-C6 172°; C4-C5-C6-C7 -118°; C4-C5-C8-C9 149° | 0.00 |
| 2 | C1-C2-C3-C4 -116°; C2-C3-C4-C5 176°; C3-C4-C5-C6 174°; C4-C5-C6-C7 -119°; C4-C5-C8-C9 149° | 0.12 |
| 3 | C1-C2-C3-C4 3°; C2-C3-C4-C5 174°; C3-C4-C5-C6 171°; C4-C5-C6-C7 6°; C4-C5-C8-C9 150° | 0.22 |
| 4 | C1-C2-C3-C4 -117°; C2-C3-C4-C5 67°; C3-C4-C5-C6 66°; C4-C5-C6-C7 -120°; C4-C5-C8-C9 141° | 0.53 |
| 5 | C1-C2-C3-C4 -116°; C2-C3-C4-C5 173°; C3-C4-C5-C6 -54°; C4-C5-C6-C7 129°; C4-C5-C8-C9 133° | 1.96 |

C=C[C@@H](C[C@@H](C=C)[C@@H]1CO1)c1ccncc1

| conformer | shape | energy above the lowest (kcal/mol) |
| --- | --- | --- |
| 1 | C1-C2-C3-C4 115°; C2-C3-C4-C5 -180°; C3-C4-C5-C6 64°; C4-C5-C6-C7 -118°; C4-C5-C8-C9 139° | 0.00 |
| 2 | C1-C2-C3-C4 111°; C2-C3-C4-C5 -68°; C3-C4-C5-C6 172°; C4-C5-C6-C7 7°; C4-C5-C8-C9 151° | 0.95 |
| 3 | C1-C2-C3-C4 116°; C2-C3-C4-C5 179°; C3-C4-C5-C6 69°; C4-C5-C6-C7 16°; C4-C5-C8-C9 140° | 1.12 |
| 4 | C1-C2-C3-C4 -2°; C2-C3-C4-C5 -175°; C3-C4-C5-C6 59°; C4-C5-C6-C7 -127°; C4-C5-C8-C9 21° | 1.21 |
| 5 | C1-C2-C3-C4 -11°; C2-C3-C4-C5 -70°; C3-C4-C5-C6 166°; C4-C5-C6-C7 -121°; C4-C5-C8-C9 147° | 1.48 |

O=CCO/C=C/Cc1ccccc1

| conformer | shape | energy above the lowest (kcal/mol) |
| --- | --- | --- |
| 1 | O1-C2-C3-O4 -179°; C2-C3-O4-C5 180°; C3-O4-C5-C6 0°; C5-C6-C7-C8 -119°; C6-C7-C8-C9 52° | 0.00 |
| 2 | O1-C2-C3-O4 -179°; C2-C3-O4-C5 180°; C3-O4-C5-C6 0°; C5-C6-C7-C8 -118°; C6-C7-C8-C9 -111° | 0.04 |
| 3 | O1-C2-C3-O4 -165°; C2-C3-O4-C5 71°; C3-O4-C5-C6 1°; C5-C6-C7-C8 -119°; C6-C7-C8-C9 83° | 0.11 |
| 4 | O1-C2-C3-O4 -165°; C2-C3-O4-C5 70°; C3-O4-C5-C6 2°; C5-C6-C7-C8 2°; C6-C7-C8-C9 -89° | 0.12 |
| 5 | O1-C2-C3-O4 -167°; C2-C3-O4-C5 71°; C3-O4-C5-C6 0°; C5-C6-C7-C8 116°; C6-C7-C8-C9 -89° | 0.19 |

O=CCO/C=C\Cc1ccccc1

| conformer | shape | energy above the lowest (kcal/mol) |
| --- | --- | --- |
| 1 | O1-C2-C3-O4 -170°; C2-C3-O4-C5 76°; C3-O4-C5-C6 -146°; C5-C6-C7-C8 61°; C6-C7-C8-C9 -117° | 0.00 |
| 2 | O1-C2-C3-O4 -174°; C2-C3-O4-C5 75°; C3-O4-C5-C6 -157°; C5-C6-C7-C8 -104°; C6-C7-C8-C9 -112° | 0.24 |
| 3 | O1-C2-C3-O4 173°; C2-C3-O4-C5 -75°; C3-O4-C5-C6 162°; C5-C6-C7-C8 -122°; C6-C7-C8-C9 75° | 0.41 |
| 4 | O1-C2-C3-O4 -171°; C2-C3-O4-C5 74°; C3-O4-C5-C6 -162°; C5-C6-C7-C8 116°; C6-C7-C8-C9 -85° | 0.43 |
| 5 | O1-C2-C3-O4 4°; C2-C3-O4-C5 -71°; C3-O4-C5-C6 174°; C5-C6-C7-C8 107°; C6-C7-C8-C9 -65° | 0.87 |

CC/C=C/c1cccc([Si](C)(C)C)c1

| conformer | shape | energy above the lowest (kcal/mol) |
| --- | --- | --- |
| 1 | C1-C2-C3-C4 -118°; C3-C4-C5-C6 10°; C8-C9-Si10-C11 4° | 0.00 |
| 2 | C1-C2-C3-C4 -120°; C3-C4-C5-C6 -170°; C8-C9-Si10-C11 -61° | 0.01 |
| 3 | C1-C2-C3-C4 119°; C3-C4-C5-C6 -169°; C8-C9-Si10-C11 -65° | 0.02 |
| 4 | C1-C2-C3-C4 118°; C3-C4-C5-C6 17°; C8-C9-Si10-C11 -178° | 0.06 |
| 5 | C1-C2-C3-C4 118°; C3-C4-C5-C6 -163°; C8-C9-Si10-C11 6° | 0.10 |

CC/C=C\c1cccc([Si](C)(C)C)c1

| conformer | shape | energy above the lowest (kcal/mol) |
| --- | --- | --- |
| 1 | C1-C2-C3-C4 -109°; C3-C4-C5-C6 -140°; C8-C9-Si10-C11 11° | 0.00 |
| 2 | C1-C2-C3-C4 -138°; C3-C4-C5-C6 144°; C8-C9-Si10-C11 18° | 0.34 |
| 3 | C1-C2-C3-C4 -110°; C3-C4-C5-C6 41°; C8-C9-Si10-C11 -112° | 0.46 |
| 4 | C1-C2-C3-C4 -137°; C3-C4-C5-C6 -39°; C8-C9-Si10-C11 172° | 0.48 |
| 5 | C1-C2-C3-C4 -111°; C3-C4-C5-C6 43°; C8-C9-Si10-C11 26° | 0.57 |